Computed tautomeric equilibria (isolated molecules, 298.15 K, from a machine-learned potential, ±0.4 kcal/mol)

tautomer A	tautomer B	ΔH (A to B) (kcal/mol)	ΔG (A to B) (kcal/mol)
c1[nH]nc2c1CNCS2	c1n[nH]c2c1CNCS2	-0.1	-0.2
C1=NNC2=NCSCC12	c1n[nH]c2c1CSCN2	-11.3	-10.9
C1=C2CSCN=C2NN1	c1n[nH]c2c1CSCN2	-14.9	-15.0
C1=NN=C2NCSCC12	c1n[nH]c2c1CSCN2	-14.6	-14.8
c1[nH]nc2c1CSCN2	c1n[nH]c2c1CSCN2	2.4	2.4
c1ncc(CCC2CCCNCC2)[nH]1	c1nc(CCC2CCCNCC2)c[nH]1	-0.7	-0.4
c1nc(CSc2nn[nH]n2)ns1	c1nc(CSc2nnn[nH]2)ns1	-2.9	-2.3